**Bond dissociation enthalpies, computed (gas phase, 298.15 K, some bonds left out, ±0.5 kcal/mol)**

COc1ccc(O)cn1:

{"bond": "C-O", "radicals_formed": "methyl radical ([CH3]) + [O]c1ccc(O)cn1", "bond_dissociation_enthalpy_kcal_per_mol": 68.4}
{"bond": "O-H", "radicals_formed": "COc1ccc([O])cn1 + hydrogen atom ([H])", "bond_dissociation_enthalpy_kcal_per_mol": 83.6}
{"bond": "C-H", "radicals_formed": "[CH2]Oc1ccc(O)cn1 + hydrogen atom ([H])", "bond_dissociation_enthalpy_kcal_per_mol": 98.2}
{"bond": "C-O", "radicals_formed": "methoxy radical (C[O]) + Oc1cc[c]nc1", "bond_dissociation_enthalpy_kcal_per_mol": 103.8}
{"bond": "C-H", "radicals_formed": "COc1ccc(O)[c]n1 + hydrogen atom ([H])", "bond_dissociation_enthalpy_kcal_per_mol": 107.4}
{"bond": "C-O", "radicals_formed": "COc1cc[c]cn1 + hydroxyl radical ([OH])", "bond_dissociation_enthalpy_kcal_per_mol": 110.9}
{"bond": "C-H", "radicals_formed": "COc1c[c]c(O)cn1 + hydrogen atom ([H])", "bond_dissociation_enthalpy_kcal_per_mol": 113.4}
{"bond": "C-H", "radicals_formed": "COc1[c]cc(O)cn1 + hydrogen atom ([H])", "bond_dissociation_enthalpy_kcal_per_mol": 114.4}

CSc1ccc(C)cn1:

{"bond": "C-S", "radicals_formed": "methyl radical ([CH3]) + Cc1ccc([S])nc1", "bond_dissociation_enthalpy_kcal_per_mol": 73.0}
{"bond": "C-S", "radicals_formed": "C[S] + Cc1cc[c]nc1", "bond_dissociation_enthalpy_kcal_per_mol": 84.4}
{"bond": "C-H", "radicals_formed": "[CH2]c1ccc(SC)nc1 + hydrogen atom ([H])", "bond_dissociation_enthalpy_kcal_per_mol": 89.0}
{"bond": "C-H", "radicals_formed": "[CH2]Sc1ccc(C)cn1 + hydrogen atom ([H])", "bond_dissociation_enthalpy_kcal_per_mol": 94.5}
{"bond": "C-C", "radicals_formed": "CSc1cc[c]cn1 + methyl radical ([CH3])", "bond_dissociation_enthalpy_kcal_per_mol": 104.7}
{"bond": "C-H", "radicals_formed": "CSc1ccc(C)[c]n1 + hydrogen atom ([H])", "bond_dissociation_enthalpy_kcal_per_mol": 107.5}
{"bond": "C-H", "radicals_formed": "CSc1c[c]c(C)cn1 + hydrogen atom ([H])", "bond_dissociation_enthalpy_kcal_per_mol": 111.8}
{"bond": "C-H", "radicals_formed": "CSc1[c]cc(C)cn1 + hydrogen atom ([H])", "bond_dissociation_enthalpy_kcal_per_mol": 113.3}

CSc1ccc(C)nc1:

{"bond": "C-H", "radicals_formed": "[CH2]c1ccc(SC)cn1 + hydrogen atom ([H])", "bond_dissociation_enthalpy_kcal_per_mol": 89.7}
{"bond": "C-H", "radicals_formed": "[CH2]Sc1ccc(C)nc1 + hydrogen atom ([H])", "bond_dissociation_enthalpy_kcal_per_mol": 93.8}
{"bond": "C-C", "radicals_formed": "CSc1cc[c]nc1 + methyl radical ([CH3])", "bond_dissociation_enthalpy_kcal_per_mol": 100.2}
{"bond": "C-H", "radicals_formed": "CSc1[c]nc(C)cc1 + hydrogen atom ([H])", "bond_dissociation_enthalpy_kcal_per_mol": 105.7}
{"bond": "C-H", "radicals_formed": "CSc1[c]cc(C)nc1 + hydrogen atom ([H])", "bond_dissociation_enthalpy_kcal_per_mol": 111.4}
{"bond": "C-H", "radicals_formed": "CSc1c[c]c(C)nc1 + hydrogen atom ([H])", "bond_dissociation_enthalpy_kcal_per_mol": 112.8}

CSc1ccc(F)cn1:

{"bond": "C-S", "radicals_formed": "methyl radical ([CH3]) + Fc1ccc([S])nc1", "bond_dissociation_enthalpy_kcal_per_mol": 73.1}
{"bond": "C-S", "radicals_formed": "C[S] + Fc1cc[c]nc1", "bond_dissociation_enthalpy_kcal_per_mol": 84.7}
{"bond": "C-H", "radicals_formed": "[CH2]Sc1ccc(F)cn1 + hydrogen atom ([H])", "bond_dissociation_enthalpy_kcal_per_mol": 94.7}
{"bond": "C-H", "radicals_formed": "CSc1ccc(F)[c]n1 + hydrogen atom ([H])", "bond_dissociation_enthalpy_kcal_per_mol": 108.7}
{"bond": "C-H", "radicals_formed": "CSc1[c]cc(F)cn1 + hydrogen atom ([H])", "bond_dissociation_enthalpy_kcal_per_mol": 113.5}
{"bond": "C-H", "radicals_formed": "CSc1c[c]c(F)cn1 + hydrogen atom ([H])", "bond_dissociation_enthalpy_kcal_per_mol": 114.7}
{"bond": "C-F", "radicals_formed": "CSc1cc[c]cn1 + fluorine atom ([F])", "bond_dissociation_enthalpy_kcal_per_mol": 125.5}

CSc1ccc(N)cn1:

{"bond": "C-S", "radicals_formed": "methyl radical ([CH3]) + Nc1ccc([S])nc1", "bond_dissociation_enthalpy_kcal_per_mol": 69.3}
{"bond": "C-S", "radicals_formed": "C[S] + Nc1cc[c]nc1", "bond_dissociation_enthalpy_kcal_per_mol": 84.4}
{"bond": "N-H", "radicals_formed": "CSc1ccc([NH])cn1 + hydrogen atom ([H])", "bond_dissociation_enthalpy_kcal_per_mol": 88.2}
{"bond": "C-H", "radicals_formed": "[CH2]Sc1ccc(N)cn1 + hydrogen atom ([H])", "bond_dissociation_enthalpy_kcal_per_mol": 94.2}
{"bond": "C-N", "radicals_formed": "CSc1cc[c]cn1 + amino radical ([NH2])", "bond_dissociation_enthalpy_kcal_per_mol": 104.0}
{"bond": "C-H", "radicals_formed": "CSc1ccc(N)[c]n1 + hydrogen atom ([H])", "bond_dissociation_enthalpy_kcal_per_mol": 107.0}
{"bond": "C-H", "radicals_formed": "CSc1c[c]c(N)cn1 + hydrogen atom ([H])", "bond_dissociation_enthalpy_kcal_per_mol": 112.6}
{"bond": "C-H", "radicals_formed": "CSc1[c]cc(N)cn1 + hydrogen atom ([H])", "bond_dissociation_enthalpy_kcal_per_mol": 113.2}

CSc1ccc(N)nc1:

{"bond": "C-S", "radicals_formed": "methyl radical ([CH3]) + Nc1ccc([S])cn1", "bond_dissociation_enthalpy_kcal_per_mol": 63.6}
{"bond": "C-S", "radicals_formed": "C[S] + Nc1cc[c]cn1", "bond_dissociation_enthalpy_kcal_per_mol": 87.5}
{"bond": "N-H", "radicals_formed": "CSc1ccc([NH])nc1 + hydrogen atom ([H])", "bond_dissociation_enthalpy_kcal_per_mol": 92.3}
{"bond": "C-H", "radicals_formed": "[CH2]Sc1ccc(N)nc1 + hydrogen atom ([H])", "bond_dissociation_enthalpy_kcal_per_mol": 94.2}
{"bond": "C-N", "radicals_formed": "CSc1cc[c]nc1 + amino radical ([NH2])", "bond_dissociation_enthalpy_kcal_per_mol": 105.4}
{"bond": "C-H", "radicals_formed": "CSc1[c]nc(N)cc1 + hydrogen atom ([H])", "bond_dissociation_enthalpy_kcal_per_mol": 107.4}
{"bond": "C-H", "radicals_formed": "CSc1c[c]c(N)nc1 + hydrogen atom ([H])", "bond_dissociation_enthalpy_kcal_per_mol": 112.5}
{"bond": "C-H", "radicals_formed": "CSc1[c]cc(N)nc1 + hydrogen atom ([H])", "bond_dissociation_enthalpy_kcal_per_mol": 112.7}